**Bond dissociation enthalpies, calculated (gas phase, 298.15 K, some bonds left out, from a machine-learned potential, ±1.9 kJ/mol)**

C#Cc1cscc1C=C

bond,radicals formed,bond dissociation enthalpy (kJ/mol)
C-C,[C]#C + C=Cc1[c]csc1,592.2
C-C,C#Cc1[c]csc1 + vinyl radical ([CH]=C),501.2
C-H,C#Cc1[c]scc1C=C + hydrogen atom ([H]),497.6
C-H,C#Cc1cs[c]c1C=C + hydrogen atom ([H]),492.6
C-H,[CH]=Cc1cscc1C#C + hydrogen atom ([H]),464.8
C-H,C#Cc1cscc1[C]=C + hydrogen atom ([H]),435.6

NCC(N)=S

bond,radicals formed,bond dissociation enthalpy (kJ/mol)
C-N,NC[C]=S + amino radical ([NH2]),419.3
N-H,[NH]CC(N)=S + hydrogen atom ([H]),417.2
N-H,[NH]C(=S)CN + hydrogen atom ([H]),406.4
C-C,[CH2]N + N[C]=S,337.6
C-H,N[CH]C(N)=S + hydrogen atom ([H]),335.7
C-N,amino radical ([NH2]) + [CH2]C(N)=S,330.9

CC(O)CP(C)(C)=O

bond,radicals formed,bond dissociation enthalpy (kJ/mol)
O-H,CC([O])CP(C)(C)=O + hydrogen atom ([H]),458.5
C-H,[CH2]P(C)(=O)CC(C)O + hydrogen atom ([H]),431.1
C-H,[CH2]C(O)CP(C)(C)=O + hydrogen atom ([H]),430.4
C-H,CC(O)[CH]P(C)(C)=O + hydrogen atom ([H]),417.5
C-O,C[CH]CP(C)(C)=O + hydroxyl radical ([OH]),409.0
C-H,C[C](O)CP(C)(C)=O + hydrogen atom ([H]),383.7
C-C,C[CH]O + [CH2]P(C)(C)=O,378.3
C-P,[CH2]C(C)O + C[P](C)=O,374.4
C-P,CC(O)C[P](C)=O + methyl radical ([CH3]),365.3
C-C,methyl radical ([CH3]) + CP(C)(=O)C[CH]O,355.6

Fc1cnoc1S

bond,radicals formed,bond dissociation enthalpy (kJ/mol)
C-H,Fc1[c]noc1S + hydrogen atom ([H]),493.9
C-S,Fc1[c]onc1 + sulfanyl radical ([SH]),395.7
S-H,Fc1cnoc1[S] + hydrogen atom ([H]),318.7

CCCC(N)(O)OC

bond,radicals formed,bond dissociation enthalpy (kJ/mol)
O-H,CCCC(N)([O])OC + hydrogen atom ([H]),444.0
N-H,CCCC([NH])(O)OC + hydrogen atom ([H]),437.4
C-H,[CH2]CCC(N)(O)OC + hydrogen atom ([H]),425.9
C-H,CC[CH]C(N)(O)OC + hydrogen atom ([H]),423.5
C-O,CCC[C](N)OC + hydroxyl radical ([OH]),421.1
C-H,C[CH]CC(N)(O)OC + hydrogen atom ([H]),412.0
C-H,[CH2]OC(N)(O)CCC + hydrogen atom ([H]),407.1
C-N,CCC[C](O)OC + amino radical ([NH2]),380.7
C-O,CCC[C](N)O + methoxy radical (C[O]),380.3
C-C,ethyl radical ([CH2]C) + [CH2]C(N)(O)OC,375.0
C-C,methyl radical ([CH3]) + [CH2]CC(N)(O)OC,372.6
C-C,[CH2]CC + CO[C](N)O,364.9
C-O,CCCC(N)([O])O + methyl radical ([CH3]),351.3

O=Cc1cscc1S

bond,radicals formed,bond dissociation enthalpy (kJ/mol)
C-H,O=Cc1cs[c]c1S + hydrogen atom ([H]),497.1
C-H,O=Cc1[c]scc1S + hydrogen atom ([H]),494.7
C-C,formyl radical ([CH]=O) + Sc1[c]csc1,433.0
C-S,O=Cc1[c]csc1 + sulfanyl radical ([SH]),384.9
C-H,O=[C]c1cscc1S + hydrogen atom ([H]),381.7
S-H,O=Cc1cscc1[S] + hydrogen atom ([H]),338.3